# Bond dissociation enthalpy by substituent (calculated, isolated molecules, 298.15 K, machine-learned potential, ±0.02 eV)

substituent: molecule | product | bond dissociation enthalpy (eV)
- silyl: CC(C)NC([SiH3])C(=O)O | CC(C)NC([SiH3])[C]=O + [OH] | 4.704
- H: CC(C)NCC(=O)O | CC(C)NC[C]=O + [OH] | 4.721
- propargyl: C#CCC(NC(C)C)C(=O)O | C#CCC([C]=O)NC(C)C + [OH] | 4.740
- cyano: CC(C)NC(C#N)C(=O)O | CC(C)NC([C]=O)C#N + [OH] | 4.772
- aminomethyl: CC(C)NC(CN)C(=O)O | CC(C)NC([C]=O)CN + [OH] | 4.784
- difluoromethyl: CC(C)NC(C(=O)O)C(F)F | CC(C)NC([C]=O)C(F)F + [OH] | 4.793

- ethynyl: C#CC(N)C(=O)NCN(C)C | C#C[C](N)C(=O)NCN(C)C + [H] | 3.126
- 2-thienyl: CN(C)CNC(=O)C(N)c1cccs1 | CN(C)CNC(=O)[C](N)c1cccs1 + [H] | 3.246
- carboxy: CN(C)CNC(=O)C(N)C(=O)O | CN(C)CNC(=O)[C](N)C(=O)O + [H] | 3.312
- formyl: CN(C)CNC(=O)C(N)C=O | CN(C)CNC(=O)[C](N)C=O + [H] | 3.356
- cyano: CN(C)CNC(=O)C(N)C#N | CN(C)CNC(=O)[C](N)C#N + [H] | 3.525
- amino: CN(C)CNC(=O)C(N)N | CN(C)CNC(=O)[C](N)N + [H] | 3.572
- methyl: CC(N)C(=O)NCN(C)C | C[C](N)C(=O)NCN(C)C + [H] | 3.615
- H: CN(C)CNC(=O)CN | CN(C)CNC(=O)[CH]N + [H] | 3.620
- benzyl: CN(C)CNC(=O)C(N)Cc1ccccc1 | CN(C)CNC(=O)[C](N)Cc1ccccc1 + [H] | 3.696
- methylsulfonyl: CN(C)CNC(=O)C(N)S(C)(=O)=O | CN(C)CNC(=O)[C](N)S(C)(=O)=O + [H] | 3.755
- fluoro: CN(C)CNC(=O)C(N)F | CN(C)CNC(=O)[C](N)F + [H] | 3.820
- acetoxy: CC(=O)OC(N)C(=O)NCN(C)C | CC(=O)O[C](N)C(=O)NCN(C)C + [H] | 3.904

- methylthio: CSCC(C=O)CC(C)=O | CSC[CH]CC(C)=O + [CH]=O | 3.528
- 2-oxopropyl: CC(=O)CCC(C=O)CC(C)=O | CC(=O)C[CH]CCC(C)=O + [CH]=O | 3.558
- formyl: CC(=O)CC(C=O)CC=O | CC(=O)C[CH]CC=O + [CH]=O | 3.589
- 2-furyl: CC(=O)CC(C=O)Cc1ccco1 | CC(=O)C[CH]Cc1ccco1 + [CH]=O | 3.610
- H: CC(=O)CC(C)C=O | C[CH]CC(C)=O + [CH]=O | 3.619
- acetamido: CC(=O)CC(C=O)CNC(C)=O | CC(=O)C[CH]CNC(C)=O + [CH]=O | 3.669